## Conformers (computed, isolated molecules, atoms numbered as in the SMILES, hydrogens last, from a machine-learned potential, ±0.004 eV)

### C/N=C(/CC1CC1)c1cccs1

conformer: shape, ΔE (eV)
- 1: N2-C3-C4-C5 114°; C3-C4-C5-C6 -78°; N2-C3-C8-C9 -43°, 0.000
- 2: N2-C3-C4-C5 -103°; C3-C4-C5-C6 -156°; N2-C3-C8-C9 50°, 0.013
- 3: N2-C3-C4-C5 115°; C3-C4-C5-C6 -149°; N2-C3-C8-C9 121°, 0.032

### C/N=C(/CC1CCC1)C(C)(C)C

- 1: N2-C3-C4-C5 5°; C3-C4-C5-C6 174°; N2-C3-C9-C10 163°, 0.000
- 2: N2-C3-C4-C5 5°; C3-C4-C5-C6 176°; N2-C3-C9-C10 55°, 0.005
- 3: N2-C3-C4-C5 98°; C3-C4-C5-C6 -166°; N2-C3-C9-C10 166°, 0.007
- 4: N2-C3-C4-C5 3°; C3-C4-C5-C6 76°; N2-C3-C9-C10 74°, 0.034

### C/N=C(\CC1CCC1)C(C)(C)C

- 1: N2-C3-C4-C5 -69°; C3-C4-C5-C6 173°; N2-C3-C9-C10 129°, 0.000
- 2: N2-C3-C4-C5 83°; C3-C4-C5-C6 -82°; N2-C3-C9-C10 109°, 0.007
- 3: N2-C3-C4-C5 107°; C3-C4-C5-C6 -171°; N2-C3-C9-C10 35°, 0.050
- 4: N2-C3-C4-C5 -61°; C3-C4-C5-C6 -163°; N2-C3-C9-C10 -114°, 0.072

### C/N=C(/CC1CCC1)NC(C)=O

- 1: N2-C3-C4-C5 -105°; C3-C4-C5-C6 167°; N2-C3-N9-C10 -169°; C3-N9-C10-C11 176°, 0.000
- 2: N2-C3-C4-C5 4°; C3-C4-C5-C6 175°; N2-C3-N9-C10 176°; C3-N9-C10-C11 -178°, 0.019
- 3: N2-C3-C4-C5 92°; C3-C4-C5-C6 44°; N2-C3-N9-C10 179°; C3-N9-C10-C11 -175°, 0.052
- 4: N2-C3-C4-C5 81°; C3-C4-C5-C6 71°; N2-C3-N9-C10 173°; C3-N9-C10-C11 -173°, 0.083
- 5: N2-C3-C4-C5 2°; C3-C4-C5-C6 55°; N2-C3-N9-C10 177°; C3-N9-C10-C11 -177°, 0.135